# Conformers (calculated, gas phase, atoms numbered as in the SMILES, hydrogens last, ±0.004 eV)

## COC(C[N+](=O)[O-])(OC)C(C)=O

conformer: shape, ΔE (eV)
1: C1-O2-C3-C4 172°; O2-C3-C4-N5 169°; C3-C4-N5-O6 -121°; O2-C3-O8-C9 -56°; O2-C3-C10-C11 -123°, 0.000
2: C1-O2-C3-C4 -64°; O2-C3-C4-N5 -44°; C3-C4-N5-O6 -56°; O2-C3-O8-C9 -174°; O2-C3-C10-C11 -18°, 0.129
3: C1-O2-C3-C4 -59°; O2-C3-C4-N5 -53°; C3-C4-N5-O6 -69°; O2-C3-O8-C9 59°; O2-C3-C10-C11 176°, 0.145
4: C1-O2-C3-C4 177°; O2-C3-C4-N5 69°; C3-C4-N5-O6 -110°; O2-C3-O8-C9 54°; O2-C3-C10-C11 170°, 0.177
5: C1-O2-C3-C4 -92°; O2-C3-C4-N5 63°; C3-C4-N5-O6 -100°; O2-C3-O8-C9 -179°; O2-C3-C10-C11 -46°, 0.188

## COC(C[N+](=O)[O-])(OC)N(C)C

1: C1-O2-C3-C4 57°; O2-C3-C4-N5 60°; C3-C4-N5-O6 -83°; O2-C3-O8-C9 -62°; O2-C3-N10-C11 -177°, 0.000
2: C1-O2-C3-C4 -179°; O2-C3-C4-N5 -10°; C3-C4-N5-O6 -87°; O2-C3-O8-C9 54°; O2-C3-N10-C11 175°, 0.094
3: C1-O2-C3-C4 -110°; O2-C3-C4-N5 74°; C3-C4-N5-O6 99°; O2-C3-O8-C9 174°; O2-C3-N10-C11 66°, 0.147
4: C1-O2-C3-C4 63°; O2-C3-C4-N5 -108°; C3-C4-N5-O6 -95°; O2-C3-O8-C9 -57°; O2-C3-N10-C11 166°, 0.166
5: C1-O2-C3-C4 -81°; O2-C3-C4-N5 178°; C3-C4-N5-O6 -100°; O2-C3-O8-C9 168°; O2-C3-N10-C11 67°, 0.178

## COC(C[N+](=O)[O-])(OC)[N+](=O)[O-]

1: C1-O2-C3-C4 166°; O2-C3-C4-N5 -70°; C3-C4-N5-O6 -85°; O2-C3-O8-C9 -178°; O2-C3-N10-O11 78°, 0.000
2: C1-O2-C3-C4 64°; O2-C3-C4-N5 42°; C3-C4-N5-O6 65°; O2-C3-O8-C9 -59°; O2-C3-N10-O11 8°, 0.033
3: C1-O2-C3-C4 178°; O2-C3-C4-N5 175°; C3-C4-N5-O6 138°; O2-C3-O8-C9 173°; O2-C3-N10-O11 -63°, 0.060
4: C1-O2-C3-C4 -54°; O2-C3-C4-N5 -168°; C3-C4-N5-O6 -53°; O2-C3-O8-C9 -36°; O2-C3-N10-O11 100°, 0.080
5: C1-O2-C3-C4 -46°; O2-C3-C4-N5 -168°; C3-C4-N5-O6 -53°; O2-C3-O8-C9 -36°; O2-C3-N10-O11 100°, 0.082